**Bonds broken and formed, calculated (isolated molecules, 298.15 K, bond dissociation enthalpies in kJ/mol, ±2 kJ/mol)**

CC#CC(O)(O)CCF + OO → CC#CO + OC(O)(O)CCF: ΔH -235 kJ/mol
  broken: C-C in CC#CC(O)(O)CCF 491, O-O in OO 210
  formed: C-O in CC#CO 504, C-O in OC(O)(O)CCF 432

CCC(N)CC(C)=O + CCl → CC(C)=O + CCC(N)CCl: ΔH -6 kJ/mol
  broken: C-C in CCC(N)CC(C)=O 357, C-Cl in CCl 350
  formed: C-C in CC(C)=O 352, C-Cl in CCC(N)CCl 361

COC=NCC(F)F + Cl → COC=NCCl + FCF: ΔH 55 kJ/mol
  broken: C-C in COC=NCC(F)F 360, Cl-H in Cl 431
  formed: C-Cl in COC=NCCl 311, C-H in FCF 425

C#CCC(=O)CS + N → NCC(=O)CS + C#C: ΔH 49 kJ/mol
  broken: C-C in C#CCC(=O)CS 494, N-H in N 449
  formed: C-N in NCC(=O)CS 337, C-H in C#C 557